Reaction enthalpies from bond strengths, computed (gas phase, 298.15 K, bond dissociation enthalpies in kJ/mol, machine-learned potential, ±2 kJ/mol)

Clc1ccc(-c2ccc(Cl)o2)cc1 + N (ammonia) → Nc1ccc(Cl)cc1 + Clc1ccco1 (2-chlorofuran); broken C-C in Clc1ccc(-c2ccc(Cl)o2)cc1 539.6, N-H in N (ammonia) 448.6; formed C-N in Nc1ccc(Cl)cc1 437.1, C-H in Clc1ccco1 (2-chlorofuran) 504.3; ΔH 988.2 - 941.4 = 46.8 kJ/mol